Conformers, calculated (isolated molecules, atoms numbered as in the SMILES, hydrogens last, ±0.004 eV):

**Sc1cccc(-c2ccccc2)n1**

conformer: shape | relative energy (eV)
1: H14-S1-C2-C3 -178°; C5-C6-C7-C8 -154° | 0.000
2: H14-S1-C2-C3 2°; C5-C6-C7-C8 27° | 0.037

**Cc1c(O)nnc(S(N)(=O)=O)c1NC(=O)N(C)c1nscc1Cl**

1: C2-C3-O4-H27 -179°; N6-C7-S8-N9 -11°; C7-S8-N9-H28 62°; C7-C12-N13-C14 128°; C12-N13-C14-O15 0°; hydrogen bond N13-H···O10 2.20 Å; hydrogen bond N13-H···N19 2.03 Å | 0.000
2: C2-C3-O4-H27 -178°; N6-C7-S8-N9 -83°; C7-S8-N9-H28 69°; C7-C12-N13-C14 -50°; C12-N13-C14-O15 -14°; hydrogen bond N9-H···O15 1.99 Å; hydrogen bond N13-H···N19 2.01 Å | 0.085
3: C2-C3-O4-H27 -179°; N6-C7-S8-N9 43°; C7-S8-N9-H28 -59°; C7-C12-N13-C14 126°; C12-N13-C14-O15 6°; hydrogen bond N13-H···O11 1.97 Å | 0.114
4: C2-C3-O4-H27 -179°; N6-C7-S8-N9 -35°; C7-S8-N9-H28 93°; C7-C12-N13-C14 125°; C12-N13-C14-O15 8°; hydrogen bond N13-H···O11 1.94 Å | 0.185
5: C2-C3-O4-H27 -178°; N6-C7-S8-N9 -83°; C7-S8-N9-H28 70°; C7-C12-N13-C14 -52°; C12-N13-C14-O15 -13°; hydrogen bond N9-H···O15 2.02 Å | 0.256

**CCCSC(=O)CCl**

1: C1-C2-C3-S4 -178°; C2-C3-S4-C5 82°; C3-S4-C5-O6 3°; S4-C5-C7-Cl8 100° | 0.000
2: C1-C2-C3-S4 -65°; C2-C3-S4-C5 -80°; C3-S4-C5-O6 -4°; S4-C5-C7-Cl8 -91° | 0.005
3: C1-C2-C3-S4 66°; C2-C3-S4-C5 -97°; C3-S4-C5-O6 -5°; S4-C5-C7-Cl8 -89° | 0.007
4: C1-C2-C3-S4 179°; C2-C3-S4-C5 81°; C3-S4-C5-O6 0°; S4-C5-C7-Cl8 -91° | 0.007
5: C1-C2-C3-S4 65°; C2-C3-S4-C5 81°; C3-S4-C5-O6 5°; S4-C5-C7-Cl8 -161° | 0.011

**N#C[C@H]1CC=CC(=O)C1**

conformer: shape; relative energy (eV)
1: differs in other angles; 0.000
2: differs in other angles; 0.039

**N[C@H](Br)C(=O)OCc1ccccc1**

conformer: shape | relative energy (eV)
1: H14-N1-C2-Br3 71°; N1-C2-C4-O5 29°; C2-C4-O6-C7 -178°; C4-O6-C7-C8 -88°; O6-C7-C8-C9 -85° | 0.000
2: H14-N1-C2-Br3 71°; N1-C2-C4-O5 29°; C2-C4-O6-C7 -176°; C4-O6-C7-C8 178°; O6-C7-C8-C9 -85° | 0.017
3: H14-N1-C2-Br3 65°; N1-C2-C4-O5 -143°; C2-C4-O6-C7 173°; C4-O6-C7-C8 -88°; O6-C7-C8-C9 -90° | 0.043
4: H14-N1-C2-Br3 65°; N1-C2-C4-O5 -138°; C2-C4-O6-C7 -179°; C4-O6-C7-C8 86°; O6-C7-C8-C9 -99° | 0.048
5: H14-N1-C2-Br3 66°; N1-C2-C4-O5 -140°; C2-C4-O6-C7 178°; C4-O6-C7-C8 178°; O6-C7-C8-C9 -83° | 0.059

**CC(C)(C)c1cccc(/C=C/CC=O)c1**

1: C1-C2-C5-C6 0°; C8-C9-C10-C11 2°; C10-C11-C12-C13 110°; C11-C12-C13-O14 114° | 0.000
2: C1-C2-C5-C6 -2°; C8-C9-C10-C11 165°; C10-C11-C12-C13 -108°; C11-C12-C13-O14 -114° | 0.002
3: C1-C2-C5-C6 0°; C8-C9-C10-C11 -13°; C10-C11-C12-C13 -130°; C11-C12-C13-O14 -5° | 0.004
4: C1-C2-C5-C6 1°; C8-C9-C10-C11 -166°; C10-C11-C12-C13 -107°; C11-C12-C13-O14 -116° | 0.006
5: C1-C2-C5-C6 -180°; C8-C9-C10-C11 -15°; C10-C11-C12-C13 -130°; C11-C12-C13-O14 -5° | 0.007